Enthalpies of homolysis (computed, isolated molecules, 298.15 K, some bonds left out, machine-learned potential, ±2 kJ/mol):

**Nc1ccc(C2CN=NN2)cc1**

bond	radicals formed	enthalpy of homolysis (kJ/mol)
C-H	Nc1ccc([C]2CN=NN2)cc1 + hydrogen atom, [H]	340
C-H	Nc1ccc(C2[CH]N=NN2)cc1 + hydrogen atom, [H]	347
N-H	[NH]c1ccc(C2CN=NN2)cc1 + hydrogen atom, [H]	381
N-H	Nc1ccc(C2CN=N[N]2)cc1 + hydrogen atom, [H]	393
C-C	Nc1cc[c]cc1 + [CH]1CN=NN1	402
C-N	amino radical, [NH2] + [c]1ccc(C2CN=NN2)cc1	438
C-H	Nc1c[c]c(C2CN=NN2)cc1 + hydrogen atom, [H]	471
C-H	Nc1[c]cc(C2CN=NN2)cc1 + hydrogen atom, [H]	474

**O=CCNC(=O)CN[N+](=O)[O-]**

bond	radicals formed	enthalpy of homolysis (kJ/mol)
N-N	[NH]CC(=O)NCC=O + O=[N+][O-]	204
C-C	formyl radical, [CH]=O + [CH2]NC(=O)CN[N+](=O)[O-]	328
C-H	O=C[CH]NC(=O)CN[N+](=O)[O-] + hydrogen atom, [H]	341
C-C	O=[C]NCC=O + [CH2]N[N+](=O)[O-]	346
C-H	O=CCNC(=O)[CH]N[N+](=O)[O-] + hydrogen atom, [H]	362
C-N	[CH2]C(=O)NCC=O + [NH][N+](=O)[O-]	364
C-N	[CH2]C=O + [NH]C(=O)CN[N+](=O)[O-]	382
C-H	O=[C]CNC(=O)CN[N+](=O)[O-] + hydrogen atom, [H]	385
C-N	[NH]CC=O + O=[C]CN[N+](=O)[O-]	418
N-H	O=CCNC(=O)C[N][N+](=O)[O-] + hydrogen atom, [H]	432
N-H	O=CC[N]C(=O)CN[N+](=O)[O-] + hydrogen atom, [H]	463

**O=C1CCCCC1O**

bond	radicals formed	enthalpy of homolysis (kJ/mol)
C-H	O=C1CCCC[C]1O + hydrogen atom, [H]	328
C-O	O=C1[CH]CCCC1 + hydroxyl radical, [OH]	377
C-H	O=C1[CH]CCCC1O + hydrogen atom, [H]	387
C-H	O=C1C[CH]CCC1O + hydrogen atom, [H]	414
C-H	O=C1CC[CH]CC1O + hydrogen atom, [H]	416
C-H	O=C1CCC[CH]C1O + hydrogen atom, [H]	418
O-H	[O]C1CCCCC1=O + hydrogen atom, [H]	451

**CC(=O)NC1CCC(C)CC1Cc1ccccc1**

bond	radicals formed	enthalpy of homolysis (kJ/mol)
C-C	CC(=O)NC1[CH]CC(C)CC1 + benzyl radical, [CH2]c1ccccc1	327
C-H	CC(=O)NC1CCC(C)CC1[CH]c1ccccc1 + hydrogen atom, [H]	367
C-C	methyl radical, [CH3] + CC1CCC(N[C]=O)C(Cc2ccccc2)C1	370
C-C	CC(=O)NC1CC[CH]CC1Cc1ccccc1 + methyl radical, [CH3]	377
C-N	CC([NH])=O + CC1CC[CH]C(Cc2ccccc2)C1	407
C-H	C[C]1CCC(NC(C)=O)C(Cc2ccccc2)C1 + hydrogen atom, [H]	407
C-H	CC(=O)NC1CCC(C)C[C]1Cc1ccccc1 + hydrogen atom, [H]	408
C-N	acetyl radical, C[C]=O + CC1CCC([NH])C(Cc2ccccc2)C1	408
C-H	[CH2]C(=O)NC1CCC(C)CC1Cc1ccccc1 + hydrogen atom, [H]	414
C-H	CC(=O)NC1C[CH]C(C)CC1Cc1ccccc1 + hydrogen atom, [H]	416
C-H	CC(=O)NC1[CH]CC(C)CC1Cc1ccccc1 + hydrogen atom, [H]	416
C-H	CC(=O)NC1CCC(C)[CH]C1Cc1ccccc1 + hydrogen atom, [H]	416
C-H	[CH2]C1CCC(NC(C)=O)C(Cc2ccccc2)C1 + hydrogen atom, [H]	427
C-C	[CH2]C1CC(C)CCC1NC(C)=O + phenyl radical, [c]1ccccc1	436
N-H	CC(=O)[N]C1CCC(C)CC1Cc1ccccc1 + hydrogen atom, [H]	445
C-H	CC(=O)NC1CCC(C)CC1Cc1[c]cccc1 + hydrogen atom, [H]	467
C-H	CC(=O)NC1CCC(C)CC1Cc1c[c]ccc1 + hydrogen atom, [H]	470
C-H	CC(=O)NC1CCC(C)CC1Cc1cc[c]cc1 + hydrogen atom, [H]	472